Distorted molecules, calculated positions (Å) and forces (eV/Å, ±0.009). Atoms in the order of the SMILES, hydrogens last

COOC/C=C/CCc1ccccc1:

Energy above the relaxed shape: 4.754 eV

C1: at (0.609, 2.314, 0.905); force (0.736, 1.983, -6.650)
O2: at (-0.706, 2.791, 0.999); force (0.562, -0.108, 0.224)
O3: at (-1.133, 2.937, -0.359); force (-0.982, -0.454, -0.171)
C4: at (-2.350, 2.122, -0.508); force (2.466, 1.025, -3.635)
C5: at (-2.047, 0.717, -0.512); force (5.450, -0.240, -5.536)
C6: at (-2.074, -0.191, 0.371); force (-4.648, -3.855, 5.310)
C7: at (-1.777, -1.734, 0.490); force (-0.646, 3.222, -6.670)
C8: at (-0.711, -2.120, -0.578); force (-1.758, -1.394, -1.973)
C9: at (0.609, -1.459, -0.378); force (-0.154, -3.074, 4.621)
C10: at (1.181, -1.574, 0.988); force (0.735, 1.766, -4.298)
C11: at (2.432, -0.997, 1.044); force (4.452, 0.498, 5.517)
C12: at (3.277, -0.346, 0.108); force (-4.746, -0.180, -3.815)
C13: at (2.594, -0.257, -1.185); force (0.539, -2.040, 2.916)
C14: at (1.398, -0.998, -1.347); force (-0.296, 2.953, -3.851)
H15: at (1.027, 2.363, 1.791); force (1.638, -0.523, 4.692)
H16: at (0.678, 1.370, 0.317); force (-0.019, 0.587, 0.849)
H17: at (1.417, 3.149, 0.284); force (-2.535, -2.101, 1.315)
H18: at (-2.951, 2.272, 0.296); force (-2.491, 1.522, 1.830)
H19: at (-2.548, 2.451, -1.605); force (-0.814, -0.316, 2.145)
H20: at (-1.246, 0.438, -1.308); force (-1.375, 0.725, 0.538)
H21: at (-2.930, 0.036, 1.081); force (1.190, -0.103, 0.275)
H22: at (-2.676, -2.289, 0.185); force (-0.018, 0.436, 0.301)
H23: at (-1.566, -1.978, 1.424); force (1.316, -1.013, 4.048)
H24: at (-0.774, -3.265, -0.526); force (1.114, 1.350, -0.149)
H25: at (-1.061, -1.930, -1.719); force (0.372, -0.087, 2.699)
H26: at (0.677, -2.018, 1.798); force (-0.315, -0.309, 0.762)
H27: at (3.086, -0.985, 2.151); force (-2.355, -0.354, -2.772)
H28: at (4.123, 0.277, 0.234); force (0.797, -0.064, 0.844)
H29: at (2.957, 0.211, -2.050); force (0.788, 0.705, -0.794)
H30: at (0.874, -0.849, -2.364); force (0.998, -0.553, 1.427)

Bond to hydrogen, length, relaxed length, force on H away from its neighbour:
C1–H15 0.981 1.089 4.910
C1–H16 1.114 1.090 -0.946
C1–H17 1.317 1.090 -3.506
C4–H18 1.015 1.093 3.150
C4–H19 1.162 1.091 -1.975
C5–H20 1.163 1.083 -1.489
C6–H21 1.135 1.086 -0.746
C7–H22 1.100 1.094 -0.289
C7–H23 0.988 1.093 4.357
C8–H24 1.148 1.092 -1.414
C8–H25 1.209 1.092 -2.670
C10–H26 1.052 1.081 0.868
C11–H27 1.286 1.081 -3.588
C12–H28 1.058 1.080 0.700
C13–H29 1.048 1.081 1.243
C14–H30 1.154 1.083 -1.783

C#C[C@@H]1C=C(C2CCC2)C1:

Energy above the relaxed shape: 0.505 eV

C1: at (-3.551, 2.656, 0.166); force (-0.544, 0.245, -0.353)
C2: at (-2.532, 2.207, 0.619); force (0.544, -0.155, 0.531)
C3: at (-1.316, 1.656, 1.214); force (-0.092, 0.735, 0.526)
C4: at (-0.038, 1.806, 0.408); force (0.130, 6.273, -0.101)
C5: at (0.154, 0.564, 0.200); force (1.021, -4.657, -0.101)
C6: at (1.196, -0.306, -0.400); force (0.610, 2.118, -1.868)
C7: at (1.847, -1.468, 0.305); force (-1.671, -1.073, 0.847)
C8: at (1.839, -2.264, -1.013); force (-0.032, 1.578, 0.430)
C9: at (0.758, -1.282, -1.501); force (-0.239, -0.324, -1.126)
C10: at (-1.076, 0.159, 0.958); force (0.139, -1.579, 1.589)
H11: at (-4.442, 3.052, -0.266); force (0.168, -0.075, 0.093)
H12: at (-1.217, 1.964, 2.293); force (-0.157, -0.307, -1.050)
H13: at (0.472, 2.765, 0.081); force (-0.473, -1.365, 0.476)
H14: at (1.995, 0.362, -0.863); force (-0.772, -0.680, 0.631)
H15: at (1.124, -1.902, 1.024); force (0.321, 0.088, -0.303)
H16: at (2.746, -1.301, 0.820); force (1.287, 0.216, 0.574)
H17: at (2.753, -2.081, -1.514); force (0.967, 0.055, -0.665)
H18: at (1.651, -3.295, -0.981); force (-0.409, -1.332, 0.031)
H19: at (0.763, -0.947, -2.562); force (0.145, -0.142, 0.748)
H20: at (-0.218, -1.702, -1.309); force (-0.419, 0.000, 0.205)
H21: at (-0.892, -0.439, 1.884); force (0.007, 0.486, -0.512)
H22: at (-1.848, -0.366, 0.438); force (-0.532, -0.106, -0.603)

Bond to hydrogen, length, relaxed length, force on H away from its neighbour:
C1–H11 1.066 1.062 -0.206
C3–H12 1.126 1.090 -1.104
C4–H13 1.134 1.080 -1.504
C6–H14 1.140 1.092 -1.196
C7–H15 1.108 1.091 -0.440
C7–H16 1.049 1.087 1.419
C8–H17 1.058 1.089 1.160
C8–H18 1.048 1.086 1.384
C9–H19 1.113 1.087 -0.755
C9–H20 1.080 1.090 0.415
C10–H21 1.118 1.090 -0.683
C10–H22 1.069 1.090 0.730